**Calculated reaction energies (isolated molecules, 298.15 K, ±2 to 4 kJ/mol)**

reaction	type	reaction enthalpy (kJ/mol)	Gibbs energy of reaction (kJ/mol)
SC1CCC(Br)CC1 + chlorine (ClCl) → SC1CCC(Br)C(Cl)C1 + hydrogen chloride (Cl)	chlorination of a saturated carbon	-128.0	-125.0
SC1CCC(Br)CC1 + hydrogen chloride (Cl) → SC1CCC(Cl)CC1 + hydrogen bromide (Br)	exchange of bromine for chlorine	7.9	7.1
C=Cc1cccc(S(=O)(=O)NCO)c1 + nitric acid (O[N+](=O)[O-]) → C=Cc1cc(S(=O)(=O)NCO)ccc1[N+](=O)[O-] + water (O)	nitration of the aromatic ring with nitric acid	-103.5	-96.1
C=Cc1cccc(S(=O)(=O)NCO)c1 + hydrogen bromide (Br) → O=S(=O)(NCO)c1cccc(CCBr)c1	addition of hydrogen bromide to the C=C bond	-63.1	-15.5
N#Cc1coc(Br)n1 + chlorine (ClCl) → N#Cc1nc(Br)oc1Cl + hydrogen chloride (Cl)	chlorination of the aromatic ring	-100.8	-99.2
N#Cc1coc(Br)n1 + hydrogen chloride (Cl) → N#Cc1coc(Cl)n1 + hydrogen bromide (Br)	exchange of bromine for chlorine	2.2	2.3
CN(C)CN(C)N=O + chlorine (ClCl) → CN(C)CN(CCl)N=O + hydrogen chloride (Cl)	chlorination of a saturated carbon	-116.1	-113.0
CN(C)CN(C)N=O + chlorine (ClCl) → CN(CCl)CN(C)N=O + hydrogen chloride (Cl)	chlorination of a saturated carbon	-139.6	-137.9
NC(=O)C1CN1 + chlorine (ClCl) → NC(=O)C1NC1Cl + hydrogen chloride (Cl)	chlorination of a saturated carbon	-120.2	-116.2
NC(=O)C1CN1 + water (O) → ammonia (N) + O=C(O)C1CN1	hydrolysis of the C(=O)-N bond	7.5	10.2
CCCc1ccc(Cl)cc1 + chlorine (ClCl) → CCC(Cl)c1ccc(Cl)cc1 + hydrogen chloride (Cl)	chlorination of a saturated carbon	-125.7	-121.7
CCCc1ccc(Cl)cc1 + chlorine (ClCl) → CCCc1ccc(Cl)c(Cl)c1 + hydrogen chloride (Cl)	chlorination of the aromatic ring	-114.9	-112.2
C=CCOC(=O)C(N)C(=O)O + methane (C) → propene (C=CC) + COC(=O)C(N)C(=O)O	exchange of groups with methane	17.8	6.0
C=CCOC(=O)C(N)C(=O)O + water (O) → CC(O)COC(=O)C(N)C(=O)O	addition of water to the C=C bond	-51.3	-5.4
C#CCNC(=O)c1cccc(NC(C)=O)c1 + water (O) → C#CCNC(=O)c1cccc(N)c1 + acetic acid (CC(=O)O)	hydrolysis of the C(=O)-N bond	5.7	-0.5
C#CCNC(=O)c1cccc(NC(C)=O)c1 + nitric acid (O[N+](=O)[O-]) → C#CCNC(=O)c1cc(NC(C)=O)ccc1[N+](=O)[O-] + water (O)	nitration of the aromatic ring with nitric acid	-102.9	-96.0